**Computed conformers (isolated molecules, atoms numbered as in the SMILES, hydrogens last, from a machine-learned potential, ±0.4 kJ/mol)**

FC(F)(F)c1ccc(/N=C\C=C\Br)cc1

conformer: shape, relative energy (kJ/mol)
- 1: F1-C2-C5-C6 153°; C7-C8-N9-C10 93°; N9-C10-C11-C12 180°, 0.00
- 2: F1-C2-C5-C6 -152°; C7-C8-N9-C10 -101°; N9-C10-C11-C12 13°, 13.61

CO[C@@H]1CCN(SC)C(=O)C1

- 1: C1-O2-C3-C4 -170°; C5-N6-S7-C8 -93°, 0.00
- 2: C1-O2-C3-C4 -167°; C5-N6-S7-C8 114°, 3.37
- 3: C1-O2-C3-C4 -170°; C5-N6-S7-C8 97°, 3.59
- 4: C1-O2-C3-C4 -172°; C5-N6-S7-C8 -111°, 4.85

C=C(CO/C=C\C=O)OC(F)(F)F

- 1: C1-C2-C3-O4 3°; C2-C3-O4-C5 80°; C3-O4-C5-C6 -174°; C5-C6-C7-O8 -180°; C1-C2-O9-C10 1°, 0.00
- 2: C1-C2-C3-O4 113°; C2-C3-O4-C5 88°; C3-O4-C5-C6 -171°; C5-C6-C7-O8 -179°; C1-C2-O9-C10 -7°, 1.46
- 3: C1-C2-C3-O4 2°; C2-C3-O4-C5 -177°; C3-O4-C5-C6 -175°; C5-C6-C7-O8 180°; C1-C2-O9-C10 -2°, 4.13
- 4: C1-C2-C3-O4 113°; C2-C3-O4-C5 160°; C3-O4-C5-C6 169°; C5-C6-C7-O8 -180°; C1-C2-O9-C10 -9°, 5.13
- 5: C1-C2-C3-O4 115°; C2-C3-O4-C5 167°; C3-O4-C5-C6 175°; C5-C6-C7-O8 180°; C1-C2-O9-C10 -8°, 5.32

O=C1O[C@@H](O)C[C@@H]1Cl

- 1: O3-C4-O5-H10 -60°, 0.00
- 2: O3-C4-O5-H10 -71°, 3.14
- 3: O3-C4-O5-H10 64°, 8.26
- 4: O3-C4-O5-H10 66°, 13.66

O=C1O[C@@H](O)C[C@H]1Cl

- 1: O3-C4-O5-H10 70°, 0.00
- 2: O3-C4-O5-H10 -60°, 2.73
- 3: O3-C4-O5-H10 -69°, 4.63
- 4: O3-C4-O5-H10 64°, 7.60

COC(=O)[C@@H]1CC[C@H](C(F)F)C1

- 1: C1-O2-C3-O4 -1°; O2-C3-C5-C6 -84°; C7-C8-C9-F10 177°, 0.00
- 2: C1-O2-C3-O4 1°; O2-C3-C5-C6 -162°; C7-C8-C9-F10 -178°, 5.50
- 3: C1-O2-C3-O4 -1°; O2-C3-C5-C6 -109°; C7-C8-C9-F10 177°, 5.94